Geometry (calculated, gas phase, Å, at the energy minimum)

**Cc1ccc([C@@H]2C(=O)OC[C@@H]2CCl)cc1, C12H13ClO2**

28
Cc1ccc([C@@H]2C(=O)OC[C@@H]2CCl)cc1 C12H13ClO2
C -0.174 2.416 -1.167
H 2.924 2.808 -1.467
H -3.360 -3.368 1.396
C -0.443 -0.259 1.556
O 0.902 3.089 -1.642
H -2.204 -2.146 -1.292
H -2.371 -4.130 0.157
H 1.869 -0.612 -0.490
H -1.806 -4.071 1.829
H -0.982 -1.919 2.797
C 0.243 1.610 0.057
C -1.669 -2.198 0.782
H 0.053 2.271 0.910
C 2.054 2.838 -0.819
Cl 3.934 0.255 -1.183
H 0.052 0.268 2.363
C 2.162 0.318 -0.965
C -1.026 -1.496 1.801
O -1.254 2.502 -1.670
C -1.707 -1.622 -0.486
C -0.481 0.311 0.283
C -1.124 -0.384 -0.737
H 1.721 0.364 -1.958
C 1.771 1.515 -0.117
H 2.156 3.657 -0.106
C -2.335 -3.517 1.055
H -1.191 0.045 -1.726
H 2.285 1.455 0.841

Rotational constants (GHz): 0.794, 0.343, 0.274

**Cc1ccc([C@@H]2C(=O)OC[C@@H]2CF)cc1, C12H13FO2**

28
Cc1ccc([C@@H]2C(=O)OC[C@@H]2CF)cc1 C12H13FO2
C 1.115 -2.112 -1.227
C -1.807 0.689 1.673
H 0.495 1.603 -1.241
C 0.474 0.367 2.310
H 0.159 -1.750 -3.891
H -2.795 1.080 1.875
C -0.307 -0.516 0.201
F 1.247 1.695 -3.105
H 1.699 -0.734 0.941
O 1.573 -2.822 -0.381
H 1.958 0.644 -1.546
H -0.139 2.066 4.277
H -1.401 0.901 4.659
H -0.953 -1.807 -1.359
H -2.380 -0.144 -0.214
H -1.805 2.369 3.778
C 0.996 0.955 -1.957
C 0.135 -0.235 -2.325
C 0.858 -1.160 -3.298
H 1.545 -0.638 -3.957
C -1.571 -0.003 0.493
O 1.630 -2.054 -2.478
C 0.716 -0.326 1.128
C -0.086 -1.178 -1.132
C -1.046 1.598 3.899
C -0.786 0.884 2.603
H 1.281 0.502 3.018
H -0.803 0.126 -2.743

Rotational constants (GHz): 1.060, 0.375, 0.322